Calculated bond dissociation enthalpy by substituent (gas phase, 298.15 K, ±0.5 kcal/mol):

substituent,molecule,product,bond dissociation enthalpy (kcal/mol)
acetyl,CC(=O)CCCCCCc1ccccc1,CC(=O)[CH]CCCCCc1ccccc1 + [H],91.5
amino,NCCCCCCc1ccccc1,N[CH]CCCCCc1ccccc1 + [H],91.8
methylthio,CSCCCCCCc1ccccc1,CS[CH]CCCCCc1ccccc1 + [H],91.9
acetamido,CC(=O)NCCCCCCc1ccccc1,CC(=O)N[CH]CCCCCc1ccccc1 + [H],92.3
cyano,N#CCCCCCCc1ccccc1,N#C[CH]CCCCCc1ccccc1 + [H],92.6
methoxycarbonyl,COC(=O)CCCCCCc1ccccc1,COC(=O)[CH]CCCCCc1ccccc1 + [H],93.7
carboxy,O=C(O)CCCCCCc1ccccc1,O=C(O)[CH]CCCCCc1ccccc1 + [H],94.0
mercapto,SCCCCCCc1ccccc1,S[CH]CCCCCc1ccccc1 + [H],94.0
chloro,ClCCCCCCc1ccccc1,Cl[CH]CCCCCc1ccccc1 + [H],97.3
aminomethyl,NCCCCCCCc1ccccc1,NC[CH]CCCCCc1ccccc1 + [H],98.1
bromo,BrCCCCCCc1ccccc1,Br[CH]CCCCCc1ccccc1 + [H],99.0
tert-butyl,CC(C)(C)CCCCCCc1ccccc1,CC(C)(C)[CH]CCCCCc1ccccc1 + [H],99.3

substituent	molecule	product	bond dissociation enthalpy (kcal/mol)
dihydroxyboryl	OB(O)c1cccc(CCl)c1	OB(O)c1[c]ccc(CCl)c1 + [H]	110.6
hydroxymethyl	OCc1cccc(CCl)c1	OCc1[c]ccc(CCl)c1 + [H]	112.9
4-fluorophenyl	Fc1ccc(-c2cccc(CCl)c2)cc1	Fc1ccc(-c2[c]ccc(CCl)c2)cc1 + [H]	112.9
4-nitrophenyl	O=[N+]([O-])c1ccc(-c2cccc(CCl)c2)cc1	O=[N+]([O-])c1ccc(-c2[c]ccc(CCl)c2)cc1 + [H]	112.9
H	chloromethylbenzene, ClCc1ccccc1	ClCc1cc[c]cc1 + [H]	113.0
2-oxopropyl	CC(=O)Cc1cccc(CCl)c1	CC(=O)Cc1[c]ccc(CCl)c1 + [H]	113.1
2-furyl	ClCc1cccc(-c2ccco2)c1	ClCc1cc[c]c(-c2ccco2)c1 + [H]	113.1
acetamido	CC(=O)Nc1cccc(CCl)c1	CC(=O)Nc1[c]ccc(CCl)c1 + [H]	113.2
chloromethyl	ClCc1cccc(CCl)c1	ClCc1[c]ccc(CCl)c1 + [H]	113.4
methoxycarbonyl	COC(=O)c1cccc(CCl)c1	COC(=O)c1[c]ccc(CCl)c1 + [H]	114.0
methylsulfonyl	CS(=O)(=O)c1cccc(CCl)c1	CS(=O)(=O)c1[c]ccc(CCl)c1 + [H]	114.8
nitro	O=[N+]([O-])c1cccc(CCl)c1	O=[N+]([O-])c1[c]ccc(CCl)c1 + [H]	115.9

substituent,molecule,product,bond dissociation enthalpy (kcal/mol)
cyano,N#CC(F)CC(=O)O,N#C[CH]CC(=O)O + [F],100.0
4-aminophenyl,Nc1ccc(C(F)CC(=O)O)cc1,Nc1ccc([CH]CC(=O)O)cc1 + [F],101.2
mercapto,O=C(O)CC(F)S,O=C(O)C[CH]S + [F],107.1
bromo,O=C(O)CC(F)Br,O=C(O)C[CH]Br + [F],110.9
chloro,O=C(O)CC(F)Cl,O=C(O)C[CH]Cl + [F],111.1
difluoromethyl,O=C(O)CC(F)C(F)F,O=C(O)C[CH]C(F)F + [F],111.8
dimethylamino,CN(C)C(F)CC(=O)O,CN(C)[CH]CC(=O)O + [F],112.0
H,O=C(O)CCF,[CH2]CC(=O)O + [F],112.1
methyl,CC(F)CC(=O)O,C[CH]CC(=O)O + [F],114.4
fluoro,O=C(O)CC(F)F,O=C(O)C[CH]F + [F],120.9